Deprotonation enthalpies (computed, isolated molecules, 298.15 K, ±2 kJ/mol)

CC(C)(C)CC(=O)NCN

ion formed: atom | deprotonation enthalpy (kJ/mol)
CC(C)(C)CC(=O)[N-]CN: N | 1485.1
CC(C)(C)[CH-]C(=O)NCN: C | 1548.6
CC(C)(C)CC(=O)NC[NH-]: N | 1598.5

CC(C)(C)CC(=O)NCO

CC(C)(C)CC(=O)[N-]CO: N | 1469.9
CC(C)(C)CC(=O)NC[O-]: O | 1516.2
CC(C)(C)[CH-]C(=O)NCO: C | 1528.5